Computed tautomers (gas phase, 298.15 K, from a machine-learned potential, ±1.9 kJ/mol)

| tautomer A | tautomer B | ΔH (A to B) (kJ/mol) | ΔG (A to B) (kJ/mol) |
| --- | --- | --- | --- |
| NC=CC=Cc1ccco1 | N=CCC=Cc1ccco1 | 19.4 | 18.5 |